Bond lengths and angles (computed, gas phase, atoms numbered as in the SMILES, hydrogens last)

CS[C@H]1CC[C@H]2[C@@H](C1)C[C@](Cl)(NN)[C@H]1CN[C@@H](CO)O[C@H]21:

bond	length (Å)
C1-S2	1.800
S2-C3	1.821
C3-C4	1.528
C4-C5	1.524
C5-C6	1.529
C6-C7	1.535
C7-C8	1.532
C7-C9	1.532
C9-C10	1.526
C10-Cl11	1.888
C10-N12	1.423
N12-N13	1.417
C10-C14	1.528
C14-C15	1.525
C15-N16	1.460
N16-C17	1.451
C17-C18	1.530
C18-O19	1.421
C17-O20	1.408
O20-C21	1.426
C8-C3	1.527
C21-C14	1.528
C21-C6	1.521

angle	value (degrees)
C1-S2-C3	99.6
S2-C3-C4	113.5
S2-C3-C8	109.2
C4-C3-C8	109.8
C3-C4-C5	112.0
C4-C5-C6	112.9
C5-C6-C7	111.1
C5-C6-C21	113.5
C7-C6-C21	110.1
C6-C7-C8	112.1
C6-C7-C9	111.2
C8-C7-C9	114.2
C7-C8-C3	112.3
C7-C9-C10	116.8

CS[C@H]1CC[C@H]2[C@@H](C1)C[C@@](Cl)(NN)[C@@H]1CN[C@H](CO)O[C@H]21:

bond	length (Å)
C1-S2	1.800
S2-C3	1.810
C3-C4	1.539
C4-C5	1.533
C5-C6	1.527
C6-C7	1.549
C7-C8	1.538
C7-C9	1.527
C9-C10	1.519
C10-Cl11	1.875
C10-N12	1.422
N12-N13	1.420
C10-C14	1.538
C14-C15	1.522
C15-N16	1.471
N16-C17	1.444
C17-C18	1.512
C18-O19	1.415
C17-O20	1.426
O20-C21	1.427
C8-C3	1.522
C21-C14	1.548
C21-C6	1.523

angle	value (degrees)
C1-S2-C3	100.3
S2-C3-C4	107.9
S2-C3-C8	113.5
C4-C3-C8	110.4
C3-C4-C5	112.1
C4-C5-C6	112.5
C5-C6-C7	110.2
C5-C6-C21	112.1
C7-C6-C21	111.5
C6-C7-C8	112.3
C6-C7-C9	111.4
C8-C7-C9	110.1
C7-C8-C3	111.3
C7-C9-C10	113.8

CN1CN[C@H]([N+](=O)[O-])C[C@H]1F:

bond	length (Å)
C1-N2	1.455
N2-C3	1.466
C3-N4	1.445
N4-C5	1.441
C5-N6	1.500
N6=O7	1.219
N6-O8	1.221
C5-C9	1.523
C9-C10	1.516
C10-F11	1.420
C10-N2	1.413

angle	value (degrees)
C1-N2-C3	111.8
C1-N2-C10	113.3
C3-N2-C10	113.1
N2-C3-N4	112.7
C3-N4-C5	109.5
N4-C5-N6	109.0
N4-C5-C9	113.2
N6-C5-C9	107.7
C5-N6-O7	117.1
C5-N6-O8	117.1
O7-N6-O8	125.8
C5-C9-C10	108.5
C9-C10-F11	106.7
C9-C10-N2	112.1

CN1CN[C@H]([N+](=O)[O-])C[C@@H]1F:

bond	length (Å)
C1-N2	1.455
N2-C3	1.455
C3-N4	1.455
N4-C5	1.411
C5-N6	1.560
N6=O7	1.219
N6-O8	1.218
C5-C9	1.517
C9-C10	1.512
C10-F11	1.419
C10-N2	1.413

angle	value (degrees)
C1-N2-C3	111.0
C1-N2-C10	113.2
C3-N2-C10	112.5
N2-C3-N4	109.6
C3-N4-C5	115.3
N4-C5-N6	113.3
N4-C5-C9	111.4
N6-C5-C9	109.2
C5-N6-O7	117.6
C5-N6-O8	116.6
O7-N6-O8	125.7
C5-C9-C10	111.7
C9-C10-F11	107.0
C9-C10-N2	112.0

CC(=O)C/C(O)=C\C(=O)COC(C)=O:

bond	length (Å)
C1-C2	1.498
C2=O3	1.219
C2-C4	1.514
C4-C5	1.503
C5-O6	1.339
C5=C7	1.350
C7-C8	1.457
C8=O9	1.219
C8-C10	1.524
C10-O11	1.413
O11-C12	1.352
C12-C13	1.496
C12=O14	1.202

angle	value (degrees)
C1-C2-O3	121.7
C1-C2-C4	116.1
O3-C2-C4	122.2
C2-C4-C5	115.6
C4-C5-O6	117.3
C4-C5-C7	124.1
O6-C5-C7	118.6
C5-C7-C8	125.6
C7-C8-O9	126.5
C7-C8-C10	113.4
O9-C8-C10	120.1
C8-C10-O11	111.5
C10-O11-C12	114.3
O11-C12-C13	110.8